Conformers, computed (isolated molecules, atoms numbered as in the SMILES, hydrogens last, ±0.1 kcal/mol)

**O=C(O)/C=C/CBr**

conformer  shape                                                ΔE (kcal/mol)
1          O1-C2-O3-H8 0°; O1-C2-C4-C5 0°; C4-C5-C6-Br7 116°    0.00
2          O1-C2-O3-H8 0°; O1-C2-C4-C5 179°; C4-C5-C6-Br7 116°  0.22
3          O1-C2-O3-H8 0°; O1-C2-C4-C5 0°; C4-C5-C6-Br7 0°      0.48
4          O1-C2-O3-H8 0°; O1-C2-C4-C5 179°; C4-C5-C6-Br7 -1°   1.03
5          O1-C2-O3-H8 -180°; O1-C2-C4-C5 0°; C4-C5-C6-Br7 0°   5.47

12
O=C(O)/C=C/CBr conformer 1, 0.00 kcal/mol
O -1.0910 -1.7992 1.2734
C -0.6520 -0.7031 1.5093
O -0.6407 -0.1699 2.7484
C -0.0677 0.2269 0.5213
C 0.0103 -0.1235 -0.7636
C 0.5745 0.7613 -1.8089
Br 2.1897 -0.0510 -2.5502
H -1.0350 -0.8320 3.3299
H 0.2885 1.1817 0.8817
H -0.3506 -1.0994 -1.0647
H -0.0952 0.8780 -2.6547
H 0.8692 1.7302 -1.4219

12
O=C(O)/C=C/CBr conformer 2, 0.22 kcal/mol
O -2.5853 0.4737 -1.3336
C -1.6711 0.6355 -0.5650
O -1.6157 1.6769 0.2913
C -0.5143 -0.2720 -0.4648
C 0.5029 -0.0810 0.3791
C 1.6543 -1.0102 0.4660
Br 3.2839 -0.0837 -0.0843
H -2.4141 2.1941 0.1305
H -0.5470 -1.1154 -1.1402
H 0.5098 0.7829 1.0306
H 1.5504 -1.8651 -0.1928
H 1.8463 -1.3357 1.4832

12
O=C(O)/C=C/CBr conformer 3, 0.48 kcal/mol
O 2.2267 -0.8276 -0.6767
C 1.7307 -0.2993 0.2862
O 2.4353 0.0013 1.3957
C 0.3152 0.1010 0.4251
C -0.5240 -0.1174 -0.5850
C -1.9740 0.2087 -0.6421
Br -2.6840 1.0425 0.9549
H 3.3396 -0.2912 1.2266
H 0.0050 0.5626 1.3500
H -0.1270 -0.5867 -1.4801
H -2.5635 -0.6913 -0.7970
H -2.1801 0.8975 -1.4574

12
O=C(O)/C=C/CBr conformer 4, 1.03 kcal/mol
O 1.4351 1.9900 -1.5954
C 0.5133 1.4712 -1.0184
O -0.7173 2.0281 -0.9746
C 0.6115 0.1878 -0.3009
C -0.4191 -0.3609 0.3411
C -0.4232 -1.6448 1.0957
Br 1.2647 -2.5918 1.1062
H -0.6488 2.8516 -1.4725
H 1.5849 -0.2777 -0.3312
H -1.3731 0.1542 0.3373
H -1.1507 -2.3336 0.6739
H -0.6772 -1.4740 2.1389

**O=C(O)/C=C\CBr**

conformer  shape                                                  ΔE (kcal/mol)
1          O1-C2-O3-H8 -1°; O1-C2-C4-C5 4°; C4-C5-C6-Br7 119°     0.00
2          O1-C2-O3-H8 1°; O1-C2-C4-C5 179°; C4-C5-C6-Br7 113°    1.50
3          O1-C2-O3-H8 173°; O1-C2-C4-C5 136°; C4-C5-C6-Br7 95°   5.28
4          O1-C2-O3-H8 -178°; O1-C2-C4-C5 18°; C4-C5-C6-Br7 121°  5.42

12
O=C(O)/C=C\CBr conformer 1, 0.00 kcal/mol
O -1.0554 -1.4760 0.4600
C -1.1512 -0.3348 0.8403
O -2.1662 0.0773 1.6277
C -0.2393 0.7905 0.5499
C 0.8241 0.7329 -0.2610
C 1.3037 -0.4487 -1.0207
Br 1.2544 -0.0195 -2.9271
H -2.7253 -0.6961 1.7732
H -0.4849 1.7204 1.0406
H 1.4027 1.6388 -0.3947
H 2.3474 -0.6583 -0.8085
H 0.6901 -1.3266 -0.8798

12
O=C(O)/C=C\CBr conformer 2, 1.50 kcal/mol
O 2.4498 1.2308 0.7367
C 1.3314 0.8491 0.4997
O 0.2505 1.6294 0.7153
C 1.0513 -0.4914 -0.0510
C -0.1238 -1.0600 -0.3521
C -1.4920 -0.5058 -0.1999
Br -2.2569 -0.2408 -1.9808
H 0.5983 2.4645 1.0534
H 1.9590 -1.0504 -0.2247
H -0.0865 -2.0587 -0.7707
H -2.1520 -1.2199 0.2814
H -1.5291 0.4532 0.2927

12
O=C(O)/C=C\CBr conformer 3, 5.28 kcal/mol
O -2.7126 -0.3425 0.5868
C -1.6107 0.1219 0.5020
O -1.4206 1.3570 -0.0071
C -0.4007 -0.6232 0.9526
C 0.7537 -0.7161 0.2843
C 1.0435 -0.0785 -1.0270
Br 1.9421 1.6458 -0.7377
H -0.4990 1.6303 0.0903
H -0.5401 -1.1787 1.8688
H 1.5507 -1.3100 0.7120
H 0.1561 0.1547 -1.6041
H 1.7375 -0.6608 -1.6210

12
O=C(O)/C=C\CBr conformer 4, 5.42 kcal/mol
O 0.8657 0.7603 1.6378
C 0.1300 -0.1809 1.5244
O 0.0112 -1.0637 2.5432
C -0.7058 -0.4885 0.3355
C -0.5173 0.0240 -0.8862
C 0.5467 0.9751 -1.2956
Br 1.6001 0.1405 -2.7142
H -0.5800 -1.7794 2.2956
H -1.5175 -1.1919 0.4746
H -1.1882 -0.2931 -1.6752
H 0.1268 1.8703 -1.7435
H 1.2282 1.2273 -0.4963

**O=C(O)/C=C/CC(=O)O**

conformer  shape                                                                                     ΔE (kcal/mol)
1          O1-C2-O3-H10 0°; O1-C2-C4-C5 1°; C4-C5-C6-C7 -132°; C5-C6-C7-O8 -8°; C6-C7-O9-H15 179°    0.00
2          O1-C2-O3-H10 0°; O1-C2-C4-C5 180°; C4-C5-C6-C7 132°; C5-C6-C7-O8 11°; C6-C7-O9-H15 -179°  0.05
3          O1-C2-O3-H10 0°; O1-C2-C4-C5 178°; C4-C5-C6-C7 -2°; C5-C6-C7-O8 -25°; C6-C7-O9-H15 177°   1.49

15
O=C(O)/C=C/CC(=O)O conformer 1, 0.00 kcal/mol
O -0.8370 -2.8649 0.7619
C -0.0994 -2.1394 1.3779
O 0.3644 -2.4449 2.6090
C 0.4171 -0.8333 0.9215
C 0.0506 -0.3442 -0.2630
C 0.5510 0.9507 -0.8059
C -0.5606 1.8250 -1.3269
O -1.7093 1.5008 -1.4571
O -0.0992 3.0479 -1.6565
H -0.0166 -3.3031 2.8328
H 1.0890 -0.3061 1.5841
H -0.6401 -0.9142 -0.8716
H 1.2253 0.7731 -1.6484
H 1.1220 1.5097 -0.0660
H -0.8572 3.5430 -1.9918

15
O=C(O)/C=C/CC(=O)O conformer 2, 0.05 kcal/mol
O 0.6781 -0.4335 3.6067
C 0.1084 -0.6077 2.5581
O -0.7923 -1.5959 2.3777
C 0.3200 0.2261 1.3620
C -0.3114 0.0266 0.2040
C -0.1120 0.8964 -0.9913
C 0.1205 0.0984 -2.2485
O -0.0312 -1.0871 -2.3668
O 0.5086 0.8952 -3.2633
H -0.8372 -2.0671 3.2183
H 1.0357 1.0247 1.4973
H -1.0085 -0.7946 0.1076
H 0.7109 1.5962 -0.8554
H -1.0062 1.4995 -1.1730
H 0.6165 0.3227 -4.0333

15
O=C(O)/C=C/CC(=O)O conformer 3, 1.49 kcal/mol
O -3.1756 1.3590 -0.0977
C -2.3746 0.6359 0.4398
O -2.6658 -0.0395 1.5752
C -1.0083 0.4058 -0.0627
C -0.1388 -0.3796 0.5766
C 1.2779 -0.6737 0.1977
C 1.8049 -0.0671 -1.0752
O 1.1672 0.2712 -2.0354
O 3.1507 0.0186 -1.0319
H -3.5756 0.1982 1.7901
H -0.7716 0.9117 -0.9843
H -0.4648 -0.8617 1.4897
H 1.4039 -1.7558 0.0954
H 1.9436 -0.3878 1.0127
H 3.4270 0.3648 -1.8901

**O=C(O)/C=C\CC(=O)O**

conformer  shape                                                                                                                   ΔE (kcal/mol)
1          O1-C2-O3-H10 -1°; O1-C2-C4-C5 -20°; C4-C5-C6-C7 93°; C5-C6-C7-O8 101°; C6-C7-O9-H15 0°; hydrogen bond O9-H···O1 1.80 Å  0.00
2          O1-C2-O3-H10 0°; O1-C2-C4-C5 -4°; C4-C5-C6-C7 96°; C5-C6-C7-O8 2°; C6-C7-O9-H15 180°                                    1.06
3          O1-C2-O3-H10 0°; O1-C2-C4-C5 178°; C4-C5-C6-C7 -179°; C5-C6-C7-O8 -2°; C6-C7-O9-H15 180°                                1.32
4          O1-C2-O3-H10 0°; O1-C2-C4-C5 7°; C4-C5-C6-C7 -94°; C5-C6-C7-O8 176°; C6-C7-O9-H15 -180°                                 2.19
5          O1-C2-O3-H10 0°; O1-C2-C4-C5 174°; C4-C5-C6-C7 95°; C5-C6-C7-O8 6°; C6-C7-O9-H15 -179°                                  2.62

15
O=C(O)/C=C\CC(=O)O conformer 1, 0.00 kcal/mol
O -1.6502 -0.0795 -0.7472
C -1.3746 1.0011 -0.2628
O -2.2583 2.0053 -0.2361
C -0.0876 1.3851 0.3336
C 0.8255 0.5071 0.7688
C 0.7264 -0.9895 0.7669
C 1.3402 -1.5691 -0.5068
O 2.4376 -2.0502 -0.5426
O 0.5670 -1.4879 -1.5943
H -3.0626 1.6815 -0.6622
H 0.0884 2.4460 0.4302
H 1.7430 0.9150 1.1738
H 1.2958 -1.3913 1.5995
H -0.3109 -1.3093 0.8424
H -0.2796 -1.0643 -1.3632

15
O=C(O)/C=C\CC(=O)O conformer 2, 1.06 kcal/mol
O 1.2541 -1.1758 -0.9838
C 1.4786 -1.2329 0.2011
O 2.3177 -2.1485 0.7290
C 0.9099 -0.3735 1.2566
C 0.0991 0.6640 1.0262
C -0.3570 1.1578 -0.3093
C -1.7055 0.5933 -0.6818
O -2.3842 -0.1285 -0.0024
O -2.0809 1.0159 -1.9049
H 2.6366 -2.6777 -0.0127
H 1.1746 -0.6388 2.2692
H -0.2809 1.1942 1.8898
H -0.4558 2.2440 -0.3009
H 0.3370 0.8897 -1.1009
H -2.9431 0.6168 -2.0752

15
O=C(O)/C=C\CC(=O)O conformer 3, 1.32 kcal/mol
O -3.1265 0.7989 1.6154
C -2.0420 0.4906 1.1889
O -1.0227 0.1410 2.0078
C -1.7084 0.4576 -0.2448
C -0.5282 0.1621 -0.8018
C 0.7454 -0.2076 -0.1096
C 1.8729 -0.4356 -1.0799
O 1.8040 -0.3845 -2.2790
O 3.0165 -0.7183 -0.4269
H -1.3772 0.2057 2.9035
H -2.5454 0.7142 -0.8765
H -0.4664 0.1884 -1.8825
H 1.0578 0.5572 0.6010
H 0.6298 -1.1122 0.4882
H 3.6904 -0.8575 -1.1037

15
O=C(O)/C=C\CC(=O)O conformer 4, 2.19 kcal/mol
O 1.1830 -1.5739 0.1104
C 1.7789 -0.5601 -0.1634
O 3.0706 -0.5674 -0.5545
C 1.2412 0.8124 -0.1433
C 0.0283 1.1316 0.3205
C -0.9658 0.1977 0.9375
C -1.9848 -0.3825 -0.0177
O -2.8072 -1.1989 0.2953
O -1.8968 0.1265 -1.2619
H 3.3439 -1.4933 -0.5580
H 1.8874 1.5779 -0.5458
H -0.2675 2.1706 0.2486
H -0.4811 -0.6534 1.4063
H -1.5405 0.7206 1.7023
H -2.5897 -0.3077 -1.7762